Electron affinities of radicals, computed (gas phase, 298.15 K, ±0.018 eV)

| radical | anion | electron affinity (eV) |
| --- | --- | --- |
| BrC1=C[N]N=C1 | Brc1cn[n-]c1 | 3.242 |